Calculated positions (Å), a molecule relaxed and distorted. Atoms in the order of the SMILES, hydrogens last

**N#C[C@](O)(CC(=O)O)Cc1ccco1**

361.0 kJ/mol higher:
atom x y z
N1 -2.091 1.468 1.360
C2 -1.373 0.569 1.251
C3 -0.451 -0.585 1.089
O4 -0.650 -1.520 2.119
C5 0.992 -0.072 1.058
C6 1.411 0.542 2.364
O7 0.866 0.362 3.427
O8 2.499 1.310 2.231
C9 -0.803 -1.320 -0.213
C10 -0.628 -0.510 -1.443
C11 -1.133 0.261 -2.205
C12 -0.663 0.843 -3.220
C13 0.562 0.278 -3.105
O14 0.608 -0.551 -2.027
H15 -0.363 -1.094 2.939
H16 1.652 -0.918 0.860
H17 1.136 0.649 0.256
H18 2.718 1.640 3.113
H19 -0.170 -2.206 -0.254
H20 -1.836 -1.651 -0.126
H21 -2.461 0.560 -1.887
H22 -0.978 1.533 -3.981
H23 1.465 0.347 -3.682

Relaxed:
atom x y z
N1 -2.091 1.468 1.360
C2 -1.373 0.569 1.251
C3 -0.451 -0.585 1.089
O4 -0.650 -1.520 2.119
C5 0.992 -0.072 1.058
C6 1.411 0.542 2.364
O7 0.866 0.362 3.427
O8 2.499 1.310 2.231
C9 -0.803 -1.320 -0.213
C10 -0.628 -0.510 -1.443
C11 -1.440 0.329 -2.132
C12 -0.663 0.843 -3.220
C13 0.562 0.278 -3.105
O14 0.608 -0.551 -2.027
H15 -0.363 -1.094 2.939
H16 1.652 -0.918 0.860
H17 1.136 0.649 0.256
H18 2.718 1.640 3.113
H19 -0.170 -2.206 -0.254
H20 -1.836 -1.651 -0.126
H21 -2.461 0.560 -1.887
H22 -0.978 1.533 -3.981
H23 1.465 0.347 -3.682